Electron affinities of radicals (computed, gas phase, 298.15 K, ±2 kJ/mol):

radical	anion	electron affinity (kJ/mol)
C#CCNC(=O)[N]COC	C#CCNC(=O)[N-]COC	271
C#CC[N]C(=O)NCOC	C#CC[N-]C(=O)NCOC	274
[C]#CCNC(=O)NCOC	[C-]#CCNC(=O)NCOC	348